Computed positions (Å), relaxed molecules. Atoms in no particular order

atom  x (Å)   y (Å)   z (Å)
C1    0.665   1.662   -1.989
H2    -1.914  -2.063  -1.325
O3    0.565   2.051   3.551
N4    0.184   -1.129  0.046
H5    -0.733  -0.370  -3.596
C6    0.363   0.535   1.797
C7    -1.352  -1.265  -1.795
H8    1.008   2.158   4.401
H9    -0.292  1.268   1.353
H10   1.389   -1.282  1.717
C11   0.684   -0.635  1.210
H12   -1.806  -1.873  -3.749
C13   -0.673  -0.338  -0.821
H14   0.713   -1.851  -0.408
O15   1.718   0.137   3.722
H16   -1.444  0.099   -0.178
C17   0.959   0.838   3.091
H18   1.206   2.458   -2.437
C19   0.051   0.763   -1.471
C20   -1.290  -1.164  -3.119

Bonds of each atom but hydrogen, with their lengths:
C1: H18 1.062, C19 1.206
O3: H8 0.964, C17 1.356
N4: C11 1.360, C13 1.453, H14 1.004
C6: H9 1.079, C11 1.348, C17 1.457
C7: H2 1.083, C13 1.506, C20 1.329
C11: N4 1.360, C6 1.348, H10 1.083
C13: N4 1.453, C7 1.506, H16 1.095, C19 1.469
O15: C17 1.211
C17: O3 1.356, C6 1.457, O15 1.211
C19: C1 1.206, C13 1.469
C20: H5 1.081, C7 1.329, H12 1.080

Double bonds: C6=C11, C7=C20, O15=C17
Triple bond: C1#C19

SMILES: C#C[C@@H](C=C)N/C=C/C(=O)O

Atoms in the order of the SMILES: C1, C19, C13, C7, C20, N4, C11, C6, C17, O15, O3


atom  x (Å)   y (Å)   z (Å)
N1    -0.662  -0.957  -1.935
O2    0.354   2.050   1.267
N3    0.546   1.110   1.988
H4    -0.118  -0.362  -2.538
O5    0.671   -0.187  1.362
H6    -1.239  -1.192  0.064
C7    -0.496  -0.741  -0.578
C8    0.542   -0.119  -0.019
H9    -1.618  -1.025  -2.235
H10   1.344   0.370   -0.553
O11   0.674   1.053   3.175

Bonds of each atom but hydrogen, with their lengths:
N1: H4 1.007, C7 1.384, H9 1.004
O2: N3 1.200
N3: O2 1.200, O5 1.446, O11 1.195
O5: N3 1.446, C8 1.389
C7: N1 1.384, H6 1.081, C8 1.333
C8: O5 1.389, C7 1.333, H10 1.081
O11: N3 1.195

Double bonds: O2=N3, C7=C8

SMILES: N/C=C/O[N+](=O)[O-]

Atoms in the order of the SMILES: N1, C7, C8, O5, N3, O2, O11


atom  x (Å)   y (Å)   z (Å)
C1    0.513   0.448   -1.300
H2    -2.354  1.695   -1.717
H3    2.195   1.675   -1.466
H4    -3.830  1.222   -0.881
H5    0.041   0.925   -2.151
H6    4.939   -0.980  0.652
H7    2.242   -1.368  1.696
H8    -2.311  1.858   1.832
Si9   4.141   -0.410  -0.455
H10   -0.598  -1.375  -1.315
H11   3.879   -1.462  -1.457
H12   0.088   -2.113  1.004
Si13  -1.866  0.111   0.134
H14   2.770   1.024   0.943
H15   4.911   0.683   -1.086
C16   -2.838  -1.263  0.946
H17   -0.811  0.994   2.188
H18   -2.301  -1.685  1.796
C19   1.722   0.870   -0.917
H20   -3.081  0.119   -2.031
C21   -1.418  1.418   1.386
C22   0.539   -1.273  0.489
C23   2.502   0.254   0.207
C24   -0.266  -0.618  -0.592
H25   -3.044  -2.072  0.242
C26   -2.873  0.855   -1.254
H27   -3.796  -0.891  1.313
C28   1.748   -0.857  0.877
H29   -0.841  2.219   0.920

Bonds of each atom but hydrogen, with their lengths:
C1: H5 1.084, C19 1.337, C24 1.498
Si9: H6 1.479, H11 1.476, H15 1.478, C23 1.888
Si13: C16 1.869, C21 1.865, C24 1.902, C26 1.869
C16: Si13 1.869, H18 1.090, H25 1.092, H27 1.091
C19: C1 1.337, H3 1.083, C23 1.500
C21: H8 1.091, Si13 1.865, H17 1.092, H29 1.092
C22: H12 1.084, C24 1.499, C28 1.336
C23: Si9 1.888, H14 1.098, C19 1.500, C28 1.501
C24: C1 1.498, H10 1.098, Si13 1.902, C22 1.499
C26: H2 1.091, H4 1.091, Si13 1.869, H20 1.090
C28: H7 1.084, C22 1.336, C23 1.501

Double bonds: C1=C19, C22=C28

SMILES: C[Si](C)(C)[C@H]1C=C[C@H]([SiH3])C=C1

Atoms in the order of the SMILES: C21, Si13, C26, C16, C24, C1, C19, C23, Si9, C28, C22


atom  x (Å)   y (Å)   z (Å)
H1    1.755   -1.008  0.520
H2    -0.017  0.559   -3.025
H3    -0.476  -0.827  2.315
H4    -0.387  1.126   1.178
Si5   -0.145  1.369   -1.796
C6    1.046   0.804   -0.492
H7    -0.433  -1.745  -1.063
H8    2.086   1.056   -0.665
C9    0.836   -0.492  0.263
H10   0.135   2.779   -2.137
O11   -1.239  -1.392  2.157
C12   -1.234  -1.739  0.845
C13   -0.321  -1.365  -0.056
H14   -1.528  1.266   -1.294
C15   0.631   0.828   0.964
H16   -2.075  -2.369  0.595
H17   1.365   1.146   1.690

Bonds of each atom but hydrogen, with their lengths:
Si5: H2 1.477, C6 1.854, H10 1.477, H14 1.475
C6: Si5 1.854, H8 1.084, C9 1.515, C15 1.514
C9: H1 1.085, C6 1.515, C13 1.484, C15 1.509
O11: H3 0.962, C12 1.357
C12: O11 1.357, C13 1.336, H16 1.080
C13: H7 1.082, C9 1.484, C12 1.336
C15: H4 1.082, C6 1.514, C9 1.509, H17 1.080

Double bond: C12=C13

SMILES: O/C=C\[C@@H]1C[C@@H]1[SiH3]

Atoms in the order of the SMILES: O11, C12, C13, C9, C15, C6, Si5


atom  x (Å)   y (Å)   z (Å)
H1    -0.458  -0.382  2.032
O2    0.031   2.655   -1.396
H3    0.652   -4.284  0.065
C4    -2.233  1.956   -1.437
H5    1.046   0.495   2.322
C6    0.549   -0.216  1.661
C7    -2.621  3.164   -1.831
H8    -2.948  1.176   -1.212
O9    1.425   0.451   -0.476
H10   1.477   -1.894  2.638
H11   2.309   -1.343  1.167
H12   2.219   -3.443  0.101
H13   -1.898  3.935   -2.050
H14   -0.524  0.779   -1.991
H15   1.533   -4.113  1.598
O16   0.582   -2.427  0.857
H17   0.927   2.302   -1.426
H18   -3.670  3.399   -1.937
C19   -0.803  1.562   -1.283
C20   1.291   -3.628  0.648
O21   -0.702  0.954   0.033
C22   1.328   -1.510  1.623
C23   0.492   0.411   0.293

Bonds of each atom but hydrogen, with their lengths:
O2: H17 0.963, C19 1.379
C4: C7 1.329, H8 1.082, C19 1.491
C6: H1 1.086, H5 1.091, C22 1.511, C23 1.506
C7: C4 1.329, H13 1.079, H18 1.080
O9: C23 1.210
O16: C20 1.410, C22 1.409
C19: O2 1.379, C4 1.491, H14 1.092, O21 1.453
C20: H3 1.086, H12 1.093, H15 1.094, O16 1.410
O21: C19 1.453, C23 1.337
C22: C6 1.511, H10 1.095, H11 1.095, O16 1.409
C23: C6 1.506, O9 1.210, O21 1.337

Double bonds: C4=C7, O9=C23

SMILES: C=C[C@@H](O)OC(=O)CCOC

Atoms in the order of the SMILES: C7, C4, C19, O2, O21, C23, O9, C6, C22, O16, C20


atom  x (Å)   y (Å)   z (Å)
C1    1.738   0.558   -1.544
H2    2.167   -2.669  -1.913
C3    -1.925  -0.542  -1.340
C4    0.613   0.085   2.577
H5    1.641   -0.607  0.836
H6    -1.931  2.331   2.588
H7    1.199   -0.486  3.279
H8    -0.112  1.589   -1.618
H9    1.455   -1.980  -3.348
C10   2.306   -0.546  -2.032
H11   0.300   -2.008  -0.525
C12   0.200   -1.839  -1.597
H13   -0.415  -2.652  -1.980
O14   -2.421  -1.404  -0.665
C15   -0.925  1.600   0.820
O16   -1.510  1.766   4.868
H17   -1.518  2.192   0.136
C18   0.843   0.018   1.209
C19   1.567   -1.830  -2.270
C20   -1.166  1.687   2.184
C21   -0.501  -0.509  -1.829
H22   -0.540  -0.301  -2.901
N23   -0.638  0.999   4.484
H24   2.339   1.442   -1.376
C25   0.280   0.667   -1.186
C26   0.072   0.762   0.314
C27   -0.391  0.919   3.039
H28   -3.509  0.447   -1.392
O29   -2.619  0.543   -1.754
H30   3.361   -0.526  -2.280
O31   0.044   0.297   5.215

Bonds of each atom but hydrogen, with their lengths:
C1: C10 1.334, H24 1.082, C25 1.505
C3: O14 1.202, C21 1.506, O29 1.353
C4: H7 1.078, C18 1.389, C27 1.385
C10: C1 1.334, C19 1.500, H30 1.084
C12: H11 1.090, H13 1.089, C19 1.524, C21 1.521
O14: C3 1.202
C15: H17 1.082, C20 1.388, C26 1.397
O16: N23 1.223
C18: C4 1.389, H5 1.080, C26 1.396
C19: H2 1.091, H9 1.094, C10 1.500, C12 1.524
C20: H6 1.079, C15 1.388, C27 1.386
C21: C3 1.506, C12 1.521, H22 1.093, C25 1.551
N23: O16 1.223, C27 1.468, O31 1.222
C25: C1 1.505, H8 1.091, C21 1.551, C26 1.517
C26: C15 1.397, C18 1.396, C25 1.517
C27: C4 1.385, C20 1.386, N23 1.468
O29: C3 1.353, H28 0.966
O31: N23 1.222

Double bonds: C1=C10, C3=O14, O16=N23
Aromatic bonds: C4:C18, C4:C27, C15:C20, C15:C26, C18:C26, C20:C27

SMILES: O=C(O)[C@@H]1CCC=C[C@@H]1c1ccc([N+](=O)[O-])cc1

Atoms in the order of the SMILES: O14, C3, O29, C21, C12, C19, C10, C1, C25, C26, C18, C4, C27, N23, O16, O31, C20, C15